Distorted molecules: calculated positions (Å) and forces (meV/Å, ±9); atoms in the order of the SMILES, hydrogens last

# N#Cc1ccc([C@@H](O)/C=C\C(=O)[C@@H]2CO2)cc1

Energy above the relaxed shape: 1598 meV

28
positions, forces
N 6.372 1.272 -1.777 5 3 -3
C 5.260 0.995 -1.610 -1 0 4
C 3.883 0.653 -1.399 -4 -12 -5
C 3.317 -0.421 -2.086 -35 8 16
C 1.982 -0.750 -1.879 20 -4 5
C 1.210 -0.015 -0.986 18 11 -5
C -0.233 -0.364 -0.722 14 13 14
O -0.627 -1.404 -1.590 -41 2 2
C -0.428 -0.761 0.729 -15 8 -71
C -1.609 -0.848 1.359 13 28 24
C -2.903 -0.575 0.706 117 -97 56
O -3.073 -0.600 -0.503 -50 9 -5
C -4.064 -0.236 1.586 82 -1186 2760
C -3.890 0.756 2.657 -316 -2707 -384
O -4.007 -1.046 3.042 138 4818 -3080
C 1.783 1.059 -0.304 10 0 -8
C 3.111 1.398 -0.504 0 6 -2
H 3.921 -0.991 -2.776 2 0 -7
H 1.532 -1.576 -2.408 3 1 -3
H -0.840 0.528 -0.916 1 -6 -2
H -1.590 -1.432 -1.518 36 -16 -12
H 0.467 -0.998 1.291 14 -2 19
H -1.648 -1.126 2.403 -57 -10 -2
H -5.034 -0.349 1.118 66 6 60
H -4.743 1.350 2.953 -37 -428 326
H -2.912 1.195 2.813 27 -439 301
H 1.185 1.639 0.388 -4 1 6
H 3.555 2.231 0.021 -5 -9 -5

# CC(=O)C/C=C(\C)CC(C)=O

Energy above the relaxed shape: 533 meV

25
positions, forces
C -2.709 0.610 -0.501 -26 21 -4
C -2.134 0.962 -1.848 24 8 20
O -2.736 0.770 -2.880 -6 -7 -14
C -0.734 1.569 -1.854 -8 1 -14
C 0.273 0.582 -1.343 1 -1 -19
C 0.764 0.505 -0.102 -15 -2 12
C 0.431 1.446 1.016 -11 24 -4
C 1.660 -0.636 0.275 -12 -16 -8
C 0.960 -1.681 1.134 119 -29 -215
C 1.839 -2.759 1.712 1845 -1381 -2471
O -0.234 -1.650 1.334 47 -58 51
H -2.080 -0.132 -0.009 15 -11 15
H -3.716 0.225 -0.624 1 4 4
H -2.723 1.495 0.139 -3 -18 -15
H -0.512 1.855 -2.880 3 2 5
H -0.749 2.467 -1.237 1 4 7
H 0.573 -0.181 -2.055 -6 4 8
H 1.344 1.794 1.502 6 2 3
H -0.127 2.317 0.683 9 -18 5
H -0.164 0.929 1.770 -2 5 1
H 2.544 -0.291 0.819 21 5 8
H 2.031 -1.154 -0.614 -9 1 17
H 2.573 -3.302 0.774 -2218 1652 2852
H 1.228 -3.514 2.195 78 -120 -120
H 2.521 -2.317 2.439 144 -73 -122